Bond strengths (computed, isolated molecules, 298.15 K, some bonds left out, from a machine-learned potential, ±2 kJ/mol):

c1cc(-c2ccncc2)cc(-c2ccco2)c1

bond,radicals formed,bond dissociation enthalpy (kJ/mol)
C-C,[c]1cccc(-c2ccncc2)c1 + [c]1ccco1,535.1
C-H,[c]1coc(-c2cccc(-c3ccncc3)c2)c1 + hydrogen atom ([H]),502.1
C-H,[c]1ccc(-c2cccc(-c3ccncc3)c2)o1 + hydrogen atom ([H]),502.0
C-H,[c]1ccoc1-c1cccc(-c2ccncc2)c1 + hydrogen atom ([H]),500.5
C-C,[c]1cccc(-c2ccco2)c1 + [c]1ccncc1,492.9
C-H,[c]1ccc(-c2ccncc2)cc1-c1ccco1 + hydrogen atom ([H]),473.5
C-H,[c]1ccc(-c2ccco2)cc1-c1ccncc1 + hydrogen atom ([H]),473.2
C-H,[c]1cnccc1-c1cccc(-c2ccco2)c1 + hydrogen atom ([H]),472.9
C-H,[c]1cc(-c2ccncc2)cc(-c2ccco2)c1 + hydrogen atom ([H]),472.5
C-H,[c]1c(-c2ccncc2)cccc1-c1ccco1 + hydrogen atom ([H]),472.1
C-H,[c]1cc(-c2cccc(-c3ccco3)c2)ccn1 + hydrogen atom ([H]),449.1

C#CC(Cc1ccco1)N=O

bond,radicals formed,bond dissociation enthalpy (kJ/mol)
C-H,[C]#CC(Cc1ccco1)N=O + hydrogen atom ([H]),559.5
C-H,C#CC(Cc1[c]cco1)N=O + hydrogen atom ([H]),503.1
C-H,C#CC(Cc1c[c]co1)N=O + hydrogen atom ([H]),502.4
C-H,C#CC(Cc1cc[c]o1)N=O + hydrogen atom ([H]),502.2
C-C,[C]#C + O=N[CH]Cc1ccco1,385.2
C-H,C#CC([CH]c1ccco1)N=O + hydrogen atom ([H]),350.7
C-H,C#C[C](Cc1ccco1)N=O + hydrogen atom ([H]),279.5
C-C,C#C[CH]N=O + [CH2]c1ccco1,179.2
C-N,C#C[CH]Cc1ccco1 + [N]=O,113.8

O=C(CC1CC1)c1cccc(Br)c1

bond,radicals formed,bond dissociation enthalpy (kJ/mol)
C-H,O=C(CC1CC1)c1cc[c]c(Br)c1 + hydrogen atom ([H]),477.6
C-H,O=C(CC1CC1)c1[c]c(Br)ccc1 + hydrogen atom ([H]),472.9
C-H,O=C(CC1CC1)c1c[c]cc(Br)c1 + hydrogen atom ([H]),471.8
C-H,O=C(CC1CC1)c1[c]ccc(Br)c1 + hydrogen atom ([H]),470.3
C-H,O=C(CC1[CH]C1)c1cccc(Br)c1 + hydrogen atom ([H]),455.3
C-H,O=C(C[C]1CC1)c1cccc(Br)c1 + hydrogen atom ([H]),444.9
C-C,O=[C]CC1CC1 + Brc1c[c]ccc1,407.5
C-C,[CH2]C(=O)c1cccc(Br)c1 + [CH]1CC1,388.3
C-H,O=C([CH]C1CC1)c1cccc(Br)c1 + hydrogen atom ([H]),366.6
C-Br,O=C(CC1CC1)c1c[c]ccc1 + bromine atom ([Br]),341.9
C-C,O=[C]c1cccc(Br)c1 + [CH2]C1CC1,341.1

CSCC=Cc1cccc(S(C)(=O)=O)c1

bond,radicals formed,bond dissociation enthalpy (kJ/mol)
C-C,[CH]=CCSC + CS(=O)(=O)c1c[c]ccc1,492.7
C-H,CSCC=Cc1cc[c]c(S(C)(=O)=O)c1 + hydrogen atom ([H]),480.4
C-H,CSCC=Cc1[c]c(S(C)(=O)=O)ccc1 + hydrogen atom ([H]),479.4
C-H,CSCC=Cc1c[c]cc(S(C)(=O)=O)c1 + hydrogen atom ([H]),473.2
C-H,CSCC=Cc1[c]ccc(S(C)(=O)=O)c1 + hydrogen atom ([H]),470.4
C-H,CSC[C]=Cc1cccc(S(C)(=O)=O)c1 + hydrogen atom ([H]),457.0
C-H,[CH2]S(=O)(=O)c1cccc(C=CCSC)c1 + hydrogen atom ([H]),436.4
C-H,CSCC=[C]c1cccc(S(C)(=O)=O)c1 + hydrogen atom ([H]),436.3
C-C,[CH2]SC + [CH]=Cc1cccc(S(C)(=O)=O)c1,396.2
C-H,[CH2]SCC=Cc1cccc(S(C)(=O)=O)c1 + hydrogen atom ([H]),393.6
C-S,CSCC=Cc1c[c]ccc1 + C[S](=O)=O,347.3
C-H,CS[CH]C=Cc1cccc(S(C)(=O)=O)c1 + hydrogen atom ([H]),329.0
C-S,methyl radical ([CH3]) + CS(=O)(=O)c1cccc(C=CC[S])c1,314.4
C-S,CSCC=Cc1cccc([S](=O)=O)c1 + methyl radical ([CH3]),300.3
C-S,C[S] + [CH2]C=Cc1cccc(S(C)(=O)=O)c1,230.6

SC1=CCC1

bond,radicals formed,bond dissociation enthalpy (kJ/mol)
C-H,SC1=[C]CC1 + hydrogen atom ([H]),473.0
C-H,SC1=CC[CH]1 + hydrogen atom ([H]),385.4
C-S,sulfanyl radical ([SH]) + [C]1=CCC1,376.5
C-H,SC1=C[CH]C1 + hydrogen atom ([H]),376.5
S-H,[S]C1=CCC1 + hydrogen atom ([H]),328.8

O=S(=O)(c1cnc(NO)nc1O)c1ccnc2ccccc12

bond,radicals formed,bond dissociation enthalpy (kJ/mol)
C-O,O=S(=O)(c1[c]nc(NO)nc1)c1ccnc2ccccc12 + hydroxyl radical ([OH]),498.7
C-H,O=S(=O)(c1cnc(NO)nc1O)c1[c]cnc2ccccc12 + hydrogen atom ([H]),482.7
C-H,O=S(=O)(c1cnc(NO)nc1O)c1ccnc2[c]cccc12 + hydrogen atom ([H]),482.3
C-H,O=S(=O)(c1cnc(NO)nc1O)c1ccnc2cc[c]cc12 + hydrogen atom ([H]),474.5
C-H,O=S(=O)(c1cnc(NO)nc1O)c1ccnc2c[c]ccc12 + hydrogen atom ([H]),473.7
C-H,O=S(=O)(c1cnc(NO)nc1O)c1ccnc2ccc[c]c12 + hydrogen atom ([H]),465.7
C-H,O=S(=O)(c1[c]nc(NO)nc1O)c1ccnc2ccccc12 + hydrogen atom ([H]),453.1
C-H,O=S(=O)(c1cnc(NO)nc1O)c1c[c]nc2ccccc12 + hydrogen atom ([H]),447.7
O-H,[O]c1nc(NO)ncc1S(=O)(=O)c1ccnc2ccccc12 + hydrogen atom ([H]),425.8
C-N,O=S(=O)(c1cn[c]nc1O)c1ccnc2ccccc12 + [NH]O,384.2
C-S,O=[S](=O)c1ccnc2ccccc12 + ONc1nc[c]c(O)n1,366.7
N-H,O=S(=O)(c1cnc([N]O)nc1O)c1ccnc2ccccc12 + hydrogen atom ([H]),348.0
C-S,O=[S](=O)c1cnc(NO)nc1O + [c]1ccnc2ccccc12,337.5
O-H,[O]Nc1ncc(S(=O)(=O)c2ccnc3ccccc23)c(O)n1 + hydrogen atom ([H]),330.8
N-O,[NH]c1ncc(S(=O)(=O)c2ccnc3ccccc23)c(O)n1 + hydroxyl radical ([OH]),269.7

CC(=O)Nc1nc(N=Nc2ccnc(C(=O)OC(N)=O)n2)co1

bond,radicals formed,bond dissociation enthalpy (kJ/mol)
C-H,CC(=O)Nc1nc(N=Nc2ccnc(C(=O)OC(N)=O)n2)[c]o1 + hydrogen atom ([H]),514.4
C-H,CC(=O)Nc1nc(N=Nc2[c]cnc(C(=O)OC(N)=O)n2)co1 + hydrogen atom ([H]),484.0
N-H,CC(=O)Nc1nc(N=Nc2ccnc(C(=O)OC([NH])=O)n2)co1 + hydrogen atom ([H]),475.7
C-H,CC(=O)Nc1nc(N=Nc2c[c]nc(C(=O)OC(N)=O)n2)co1 + hydrogen atom ([H]),451.7
C-N,CC(=O)Nc1nc(N=Nc2ccnc(C(=O)O[C]=O)n2)co1 + amino radical ([NH2]),433.8
C-H,[CH2]C(=O)Nc1nc(N=Nc2ccnc(C(=O)OC(N)=O)n2)co1 + hydrogen atom ([H]),409.3
N-H,CC(=O)[N]c1nc(N=Nc2ccnc(C(=O)OC(N)=O)n2)co1 + hydrogen atom ([H]),405.5
C-C,CC(=O)Nc1nc(N=Nc2ccn[c]n2)co1 + NC(=O)O[C]=O,397.7
C-C,methyl radical ([CH3]) + NC(=O)OC(=O)c1nccc(N=Nc2coc(N[C]=O)n2)n1,382.7
C-O,CC(=O)Nc1nc(N=Nc2ccnc([C]=O)n2)co1 + NC([O])=O,376.8
C-O,CC(=O)Nc1nc(N=Nc2ccnc(C([O])=O)n2)co1 + N[C]=O,376.5
C-N,acetyl radical (C[C]=O) + [NH]c1nc(N=Nc2ccnc(C(=O)OC(N)=O)n2)co1,329.9
C-N,CC(=O)Nc1n[c]co1 + [N]=Nc1ccnc(C(=O)OC(N)=O)n1,323.2
C-N,CC(=O)Nc1nc(N=[N])co1 + NC(=O)OC(=O)c1n[c]ccn1,278.8

CC(=O)C1CSC(F)OC1(O)NO

bond,radicals formed,bond dissociation enthalpy (kJ/mol)
C-F,CC(=O)C1CS[CH]OC1(O)NO + fluorine atom ([F]),466.6
C-O,CC(=O)C1CSC(F)O[C]1NO + hydroxyl radical ([OH]),426.4
C-H,[CH2]C(=O)C1CSC(F)OC1(O)NO + hydrogen atom ([H]),403.5
C-H,CC(=O)C1CS[C](F)OC1(O)NO + hydrogen atom ([H]),399.7
C-H,CC(=O)C1[CH]SC(F)OC1(O)NO + hydrogen atom ([H]),396.5
C-H,CC(=O)[C]1CSC(F)OC1(O)NO + hydrogen atom ([H]),387.6
N-H,CC(=O)C1CSC(F)OC1(O)[N]O + hydrogen atom ([H]),371.9
C-C,methyl radical ([CH3]) + O=[C]C1CSC(F)OC1(O)NO,359.4
C-C,acetyl radical (C[C]=O) + ONC1(O)[CH]CSC(F)O1,346.6
O-H,CC(=O)C1CSC(F)OC1(O)N[O] + hydrogen atom ([H]),324.5
C-N,CC(=O)C1CSC(F)O[C]1O + [NH]O,311.3
N-O,CC(=O)C1CSC(F)OC1([NH])O + hydroxyl radical ([OH]),278.8